Geometry, computed (isolated molecules, Å, at the energy minimum)

13
C4H3ClN2O3
Cl 2.10 -0.74 1.96
C -1.39 0.36 0.78
C 0.54 -0.22 1.58
C 0.35 -0.65 -0.92
H 1.34 -1.09 -0.86
O 1.55 0.78 -2.33
N 0.45 0.52 -1.87
C -0.13 -0.20 0.40
H -2.24 0.57 0.15
N -1.45 0.63 2.05
H -0.35 -1.34 -1.40
O -0.20 0.26 2.58
O -0.58 1.11 -2.11

Structure: O=[N+]([O-])Cc1cnoc1Cl

43
C12H22N6O2S
O -0.11 -0.70 2.42
C -1.24 -1.49 0.23
H -0.91 -3.71 0.02
C 0.21 -2.14 -1.20
N 2.49 0.32 -3.76
C -2.08 2.93 1.04
C 2.58 -1.90 -3.88
H -1.86 5.07 0.81
C 2.13 -1.52 -2.64
H -0.38 4.16 0.58
C -0.27 -0.75 -0.71
H 2.24 -1.98 -0.59
H -0.69 -0.06 -1.43
H 3.13 -0.58 -5.46
N 2.79 -0.74 -4.53
O -2.38 -1.71 2.56
C -0.18 3.36 3.11
H 1.71 -4.40 -0.80
C 1.69 -2.34 -1.47
H 3.07 -3.98 -1.84
H 1.46 -4.22 -2.54
H 0.52 -0.26 -0.15
H -1.70 4.68 3.12
N 2.09 -0.15 -2.62
C 2.01 -3.82 -1.68
H 0.75 3.24 2.53
N -2.15 0.58 1.65
N -0.88 4.50 2.56
H -0.48 1.37 3.47
H -2.27 2.69 -0.00
H -2.97 0.64 2.24
N -1.00 2.14 3.06
H 0.37 -2.81 0.87
C -0.38 -2.76 0.09
H -0.37 -2.45 -2.08
H -0.43 1.57 1.10
C -1.33 1.78 1.69
H -3.05 3.03 1.55
H -2.24 -1.60 -0.18
C -1.29 4.23 1.18
S -1.43 -0.89 1.88
H 0.08 3.55 4.14
H 2.77 -2.86 -4.33

Structure: C[C@@H](c1c[nH]nn1)[C@H]1C[C@@H](S(=O)(=O)N[C@H]2CCNCN2)C1

43
C12H22N6O2S
C 0.49 1.02 0.38
H 0.30 1.99 0.82
C -1.71 -1.84 1.01
H -3.68 -1.66 2.80
H 1.56 0.55 -2.48
H 0.82 4.95 -3.48
N -3.07 -2.36 0.88
H -0.79 -3.76 1.18
C -1.55 -3.17 3.12
O -1.65 -0.67 -2.52
H 3.84 1.23 -2.16
H -1.01 -3.96 3.64
C 1.90 0.79 -0.24
C 1.99 3.42 -2.57
C 2.74 2.05 -0.48
H 2.51 0.08 0.30
H -4.69 -2.91 2.05
H -2.99 -4.46 2.48
H 4.66 2.56 -1.34
H 2.97 2.47 0.50
H 2.52 3.03 -3.41
S -1.54 -0.27 -1.15
H 1.22 -0.89 -1.50
C 1.22 0.20 -1.51
N -2.95 -3.57 2.97
N 1.11 3.95 -0.60
C 4.04 1.68 -1.18
N 1.10 4.44 -2.66
H 0.13 -2.45 1.94
H -0.42 1.69 -1.51
O -2.63 0.38 -0.48
C -0.12 0.77 -1.01
H -1.19 -2.43 -0.91
C -0.88 -2.85 1.78
H 0.24 0.23 1.09
N 0.58 4.75 -1.47
C 1.99 3.11 -1.23
H -1.70 -0.88 1.53
H -3.62 -1.67 0.38
H 4.60 0.96 -0.59
N -1.12 -1.62 -0.30
C -3.67 -2.58 2.20
H -1.53 -2.29 3.76

Structure: C[C@@H](c1c[nH]nn1)[C@H]1C[C@H](S(=O)(=O)N[C@@H]2CCNCN2)C1